**Conformers of C#C[C@H]1CCC[C@@H](CC)N1, computed (isolated molecules, atoms numbered as in the SMILES, hydrogens last, machine-learned potential, ±0.4 kJ/mol)**

| conformer | shape | ΔE (kJ/mol) |
| --- | --- | --- |
| 1 | C6-C7-C8-C9 -176°; C2 on C3 equatorial; C8 on C7 equatorial | 0.00 |
| 2 | C6-C7-C8-C9 -63°; C2 on C3 equatorial; C8 on C7 equatorial | 1.02 |
| 3 | C6-C7-C8-C9 60°; C2 on C3 equatorial; C8 on C7 equatorial | 3.44 |
| 4 | C6-C7-C8-C9 -62°; C2 on C3 equatorial; C8 on C7 equatorial | 5.70 |
| 5 | C6-C7-C8-C9 64°; C2 on C3 equatorial; C8 on C7 equatorial | 8.27 |